Computed geometry of CN(C)[C@@H]1C=C[C@@H](C(=O)O)C=C1, C9H13NO2 (isolated molecules, Å, at the energy minimum)

Rotational constants (GHz): 2.443, 0.497, 0.460

25
C9H13NO2
H 1.969 1.708 0.634
C -2.809 -1.496 0.380
H 1.929 -0.566 1.807
O 3.903 -0.542 -0.101
C 0.189 -0.942 0.700
H -0.132 -1.715 1.387
H -3.250 1.066 0.846
H -3.862 -1.238 0.484
H -0.744 0.669 -2.224
C 1.331 -0.302 0.944
H -2.449 -1.829 1.364
H -2.729 -2.328 -0.318
H 1.336 1.832 -1.809
O 3.812 1.448 -1.125
H -0.757 -1.586 -1.083
C 0.999 1.059 -1.131
C -0.696 -0.670 -0.485
N -2.090 -0.349 -0.141
C 3.288 0.452 -0.378
H -1.825 0.561 1.774
C -2.202 0.781 0.766
C -0.142 0.411 -1.362
H -1.644 1.628 0.370
C 1.872 0.777 0.060
H 4.705 1.167 -1.360